Computed deprotonation enthalpies (isolated molecules, 298.15 K, ±2 kJ/mol)

CC(=O)c1ncc(O)cn1:

{"ion_formed": "CC(=O)c1ncc([O-])cn1", "atom": "O", "deprotonation_enthalpy_kj_per_mol": 1363}
{"ion_formed": "[CH2-]C(=O)c1ncc(O)cn1", "atom": "C", "deprotonation_enthalpy_kj_per_mol": 1525}

CCCNC(=O)NCC1CC1:

{"ion_formed": "CCCNC(=O)[N-]CC1CC1", "atom": "N", "deprotonation_enthalpy_kj_per_mol": 1502}
{"ion_formed": "CCC[N-]C(=O)NCC1CC1", "atom": "N", "deprotonation_enthalpy_kj_per_mol": 1504}

Cc1ccc2ccc(N)cc2n1:

{"ion_formed": "Cc1ccc2ccc([NH-])cc2n1", "atom": "N", "deprotonation_enthalpy_kj_per_mol": 1496}

CSc1cccc(NC(C=O)C(N)=O)c1C:

{"ion_formed": "CSc1cccc(N[C-](C=O)C(N)=O)c1C", "atom": "C", "deprotonation_enthalpy_kj_per_mol": 1386}
{"ion_formed": "CSc1cccc([N-]C(C=O)C(N)=O)c1C", "atom": "N", "deprotonation_enthalpy_kj_per_mol": 1444}
{"ion_formed": "CSc1cccc(NC(C=O)C([NH-])=O)c1C", "atom": "N", "deprotonation_enthalpy_kj_per_mol": 1446}

NC(=O)c1cccc(N(CNO)C(F)F)c1N:

{"ion_formed": "[NH-]c1c(C(N)=O)cccc1N(CNO)C(F)F", "atom": "N", "deprotonation_enthalpy_kj_per_mol": 1429}
{"ion_formed": "[NH-]C(=O)c1cccc(N(CNO)C(F)F)c1N", "atom": "N", "deprotonation_enthalpy_kj_per_mol": 1436}

C#Cc1nc2ccc(Cc3ccccc3)cc2[nH]1:

{"ion_formed": "C#Cc1nc2ccc(Cc3ccccc3)cc2[n-]1", "atom": "N", "deprotonation_enthalpy_kj_per_mol": 1397}
{"ion_formed": "[C-]#Cc1nc2ccc(Cc3ccccc3)cc2[nH]1", "atom": "C", "deprotonation_enthalpy_kj_per_mol": 1504}

C#Cc1ccnc(N(C)C)c1:

{"ion_formed": "[C-]#Cc1ccnc(N(C)C)c1", "atom": "C", "deprotonation_enthalpy_kj_per_mol": 1535}